**Calculated conformers (isolated molecules, atoms numbered as in the SMILES, hydrogens last, from a machine-learned potential, ±0.4 kJ/mol)**

C=CO[C@@H](/C=C\OC(C)=O)OC(F)(F)F:

| conformer | shape | ΔE (kJ/mol) |
| --- | --- | --- |
| 1 | C1-C2-O3-C4 5°; C2-O3-C4-C5 164°; O3-C4-C5-C6 -137°; C5-C6-O7-C8 -176°; C6-O7-C8-C9 179° | 0.00 |
| 2 | C1-C2-O3-C4 175°; C2-O3-C4-C5 170°; O3-C4-C5-C6 -131°; C5-C6-O7-C8 -177°; C6-O7-C8-C9 179° | 0.61 |
| 3 | C1-C2-O3-C4 160°; C2-O3-C4-C5 -61°; O3-C4-C5-C6 -125°; C5-C6-O7-C8 178°; C6-O7-C8-C9 178° | 5.02 |

C=CO[C@@H](/C=C/OC(C)=O)Oc1ccccc1:

| conformer | shape | ΔE (kJ/mol) |
| --- | --- | --- |
| 1 | C1-C2-O3-C4 169°; C2-O3-C4-C5 -68°; O3-C4-C5-C6 -14°; C5-C6-O7-C8 179°; C6-O7-C8-C9 179° | 0.00 |
| 2 | C1-C2-O3-C4 4°; C2-O3-C4-C5 165°; O3-C4-C5-C6 122°; C5-C6-O7-C8 179°; C6-O7-C8-C9 -180° | 0.82 |
| 3 | C1-C2-O3-C4 -13°; C2-O3-C4-C5 91°; O3-C4-C5-C6 -3°; C5-C6-O7-C8 176°; C6-O7-C8-C9 178° | 1.23 |
| 4 | C1-C2-O3-C4 4°; C2-O3-C4-C5 167°; O3-C4-C5-C6 -118°; C5-C6-O7-C8 172°; C6-O7-C8-C9 178° | 1.26 |
| 5 | C1-C2-O3-C4 -6°; C2-O3-C4-C5 85°; O3-C4-C5-C6 129°; C5-C6-O7-C8 178°; C6-O7-C8-C9 179° | 2.48 |